Calculated positions (pm), relaxed molecules. Atoms in no particular order

atom x y z
C1 137.9 185.6 -151.8
N2 102.9 -189.2 43.8
C3 -314.0 -148.1 291.5
C4 -196.7 -127.4 207.5
C5 -99.7 -110.5 137.9
H6 217.1 187.7 -225.9
O7 -103.7 214.8 -154.6
H8 162.5 259.0 -74.5
C9 10.8 236.9 -219.4
O10 15.3 298.1 -322.4
H11 -390.6 -74.3 269.0
C12 14.5 -89.5 54.2
C13 128.7 50.8 -86.5
C14 225.1 -47.4 -104.7
N15 23.5 29.5 -6.9
H16 310.1 -31.6 -169.4
H17 278.6 -247.2 -45.2
H18 -355.4 -247.4 275.0
H19 -287.2 -139.2 396.6
C20 207.2 -166.5 -36.0
H21 -86.4 155.8 -78.4

Bonds of each atom but hydrogen, with their lengths:
C1: H6 108.5, H8 109.4, C9 152.8, C13 150.1
N2: C12 133.7, C20 133.3
C3: C4 145.8, H11 108.7, H18 108.8, H19 108.8
C4: C3 145.8, C5 120.6
C5: C4 120.6, C12 143.1
O7: C9 133.4, H21 97.9
C9: C1 152.8, O7 133.4, O10 119.9
O10: C9 119.9
C12: N2 133.7, C5 143.1, N15 134.1
C13: C1 150.1, C14 138.8, N15 133.6
C14: C13 138.8, H16 108.0, C20 138.7
N15: C12 134.1, C13 133.6
C20: N2 133.3, C14 138.7, H17 108.1

Double bond: C9=O10
Triple bond: C4#C5
Aromatic bonds: N2:C12, N2:C20, C12:N15, C13:C14, C13:N15, C14:C20

SMILES: CC#Cc1nccc(CC(=O)O)n1

Atoms in the order of the SMILES: C3, C4, C5, C12, N2, C20, C14, C13, C1, C9, O10, O7, N15

---

atom x y z
H1 -42.0 -75.0 268.1
H2 54.7 -51.2 415.3
H3 -239.1 246.3 -145.3
H4 -276.2 192.6 -293.7
N5 -93.7 31.4 -196.5
C6 60.2 -186.0 49.1
H7 181.0 -10.8 86.8
C8 -14.6 -3.0 -102.5
H9 -96.9 -200.9 -89.3
H10 -48.9 162.7 -349.3
O11 160.4 -122.5 258.9
N12 -205.5 241.8 -240.6
H13 69.9 62.7 279.8
C14 54.7 -42.2 307.1
H15 266.9 -164.9 94.6
H16 44.8 -288.0 82.5
H17 -5.7 224.0 -188.9
C18 -81.3 168.3 -245.4
C19 -20.2 -137.6 -46.7
H20 58.7 67.6 -62.2
C21 172.8 -115.2 118.2

Bonds of each atom but hydrogen, with their lengths:
N5: C8 127.6, C18 145.9
C6: H16 108.4, C19 134.1, C21 149.9
C8: N5 127.6, C19 145.8, H20 109.5
O11: C14 141.2, C21 141.4
N12: H3 101.1, H4 101.2, C18 144.4
C14: H1 109.3, H2 108.6, O11 141.2, H13 109.5
C18: N5 145.9, H10 109.0, N12 144.4, H17 109.6
C19: C6 134.1, C8 145.8, H9 108.2
C21: C6 149.9, H7 109.3, O11 141.4, H15 109.0

Double bonds: N5=C8, C6=C19

SMILES: COC/C=C\C=N\CN

Atoms in the order of the SMILES: C14, O11, C21, C6, C19, C8, N5, C18, N12

---

atom x y z
C1 -119.4 68.4 -27.5
O2 -26.4 -281.5 90.0
H3 -42.0 -190.0 -97.1
H4 -149.0 275.8 -48.3
O5 -5.8 -19.9 163.4
F6 182.6 -218.9 44.1
C7 105.2 313.6 -106.4
H8 -188.9 -203.1 -2.3
C9 58.7 238.3 -7.1
C10 -87.8 210.0 12.9
H11 211.1 331.4 -118.1
F12 100.4 -388.2 -58.0
H13 -113.7 222.3 118.2
H14 38.6 360.1 -177.9
C15 -82.1 -183.4 4.0
F16 141.7 -400.6 153.1
C17 97.6 -321.1 57.9
O18 -186.7 37.7 -123.4
C19 -60.8 -43.7 59.1
H20 126.8 192.4 63.4

Bonds of each atom but hydrogen, with their lengths:
C1: C10 150.6, O18 121.1, C19 153.3
O2: C15 141.9, C17 134.1
O5: C19 120.3
F6: C17 133.6
C7: C9 133.0, H11 108.0, H14 108.2
C9: C7 133.0, C10 150.5, H20 108.2
C10: C1 150.6, H4 108.7, C9 150.5, H13 109.1
F12: C17 134.0
C15: O2 141.9, H3 109.0, H8 108.8, C19 151.7
F16: C17 131.6
C17: O2 134.1, F6 133.6, F12 134.0, F16 131.6
O18: C1 121.1
C19: C1 153.3, O5 120.3, C15 151.7

Double bonds: C1=O18, O5=C19, C7=C9

SMILES: C=CCC(=O)C(=O)COC(F)(F)F

Atoms in the order of the SMILES: C7, C9, C10, C1, O18, C19, O5, C15, O2, C17, F12, F16, F6